Geometry (calculated, gas phase, Å, at the energy minimum)

CC(C)(C)[C@H]1CCC[C@H](Br)N1, C9H18BrN

29
C9H18BrN
H -2.45 -1.00 0.96
H 0.16 -1.95 -1.52
C 0.21 -0.34 1.43
H 3.30 1.20 1.71
H -0.50 1.31 0.26
H -0.69 -0.36 2.04
H 1.56 -0.02 3.09
H 0.55 -1.36 1.28
H 0.96 0.71 -1.64
C -0.81 -1.90 -1.03
C -1.20 -0.45 -0.74
H -0.58 0.17 -2.75
H -1.56 -2.36 -1.68
H 3.04 1.12 -0.78
H -1.60 1.35 -1.90
H -2.79 0.61 0.30
C 1.30 0.45 2.14
H -0.76 -2.49 -0.11
H 2.97 -0.43 1.12
Br 1.80 3.11 0.08
N 1.13 0.39 -0.70
C 2.19 1.08 -0.11
C -1.43 0.28 -2.07
H -2.30 -0.14 -2.57
C -0.12 0.29 0.08
H 0.94 1.46 2.37
H -3.31 -0.84 -0.56
C 2.54 0.56 1.27
C -2.51 -0.42 0.04

Rotational constants (GHz): 1.309, 0.473, 0.413

CC(C)(C)[C@H]1CCC[C@@H](C(F)(F)F)N1, C10H18F3N

32
C10H18F3N
H 0.34 1.03 1.07
F -3.48 -0.93 0.95
H -0.23 2.55 -2.29
C -3.31 -0.20 -0.16
H 0.19 -2.04 1.91
H 2.33 -2.59 -0.04
F -3.40 -1.03 -1.20
C 2.79 -0.03 0.85
C -1.78 1.33 -1.41
N -0.93 -0.37 0.12
H 0.75 0.32 -1.86
C 0.68 1.03 -1.04
H -0.46 2.80 -0.56
H -1.78 0.62 -2.24
H 2.69 0.81 1.55
F -4.36 0.64 -0.23
C 1.61 -1.85 -0.39
H 1.63 1.55 -0.95
H 1.88 -2.02 2.35
C 0.38 0.28 0.25
H 1.99 -1.45 -1.34
H 0.66 -2.34 -0.59
H -2.59 2.04 -1.57
H 3.52 -0.72 1.27
C -0.43 2.03 -1.35
C 1.07 -1.39 1.99
H 0.87 -0.63 2.75
H 3.19 0.34 -0.09
C -2.01 0.57 -0.11
H -2.12 1.29 0.71
C 1.45 -0.75 0.66
H -1.13 -0.89 0.96

Rotational constants (GHz): 1.152, 0.420, 0.355

CC(C)(C)[C@H]1CCC[C@H](CN)N1, C10H22N2

34
C10H22N2
H -1.66 -0.09 0.02
C -1.16 2.09 1.32
H -1.90 2.13 -0.67
H 1.15 -1.85 -2.26
H 2.35 2.42 -0.85
H -0.98 -2.07 1.48
H -2.40 1.44 2.82
C 0.24 -2.13 -1.74
H 0.49 -0.17 1.09
H 1.63 -2.22 1.42
H 0.15 3.58 -0.50
H -3.18 1.82 1.46
N -2.35 1.39 1.82
C 0.20 2.53 -0.78
C 1.54 0.42 -0.67
H 2.48 -0.02 -0.34
H 1.47 -3.55 0.27
C 1.53 1.91 -0.35
C 1.54 -2.46 0.36
H 1.46 0.29 -1.75
H -1.21 3.18 1.45
H -0.30 1.73 1.89
H 1.68 2.06 0.73
H 0.12 2.47 -1.86
H 0.11 -3.21 -1.88
C -0.98 1.78 -0.17
C 0.31 -1.80 -0.25
H -0.60 -1.62 -2.21
H -1.85 -2.10 -0.06
C 0.36 -0.28 -0.00
N -0.88 0.35 -0.46
H -0.88 -3.48 0.42
H 2.46 -2.15 -0.14
C -0.93 -2.39 0.44

Rotational constants (GHz): 1.280, 0.690, 0.542